Bond dissociation enthalpy by substituent (calculated, gas phase, 298.15 K, ±3 kJ/mol)

substituent: molecule; product; bond dissociation enthalpy (kJ/mol)
- isopropyl: CC(C)c1ccc2cc(S(C)(=O)=O)oc2c1; CC(C)c1c[c]c2cc(S(C)(=O)=O)oc2c1 + [H]; 476
- cyclopropyl: CS(=O)(=O)c1cc2ccc(C3CC3)cc2o1; CS(=O)(=O)c1cc2[c]cc(C3CC3)cc2o1 + [H]; 476
- aminomethyl: CS(=O)(=O)c1cc2ccc(CN)cc2o1; CS(=O)(=O)c1cc2[c]cc(CN)cc2o1 + [H]; 476
- methylthio: CSc1ccc2cc(S(C)(=O)=O)oc2c1; CSc1c[c]c2cc(S(C)(=O)=O)oc2c1 + [H]; 477
- H: CS(=O)(=O)c1cc2ccccc2o1; CS(=O)(=O)c1cc2[c]cccc2o1 + [H]; 477
- formyl: CS(=O)(=O)c1cc2ccc(C=O)cc2o1; CS(=O)(=O)c1cc2[c]cc(C=O)cc2o1 + [H]; 477
- bromo: CS(=O)(=O)c1cc2ccc(Br)cc2o1; CS(=O)(=O)c1cc2[c]cc(Br)cc2o1 + [H]; 478
- ethynyl: C#Cc1ccc2cc(S(C)(=O)=O)oc2c1; C#Cc1c[c]c2cc(S(C)(=O)=O)oc2c1 + [H]; 478
- methoxycarbonyl: COC(=O)c1ccc2cc(S(C)(=O)=O)oc2c1; COC(=O)c1c[c]c2cc(S(C)(=O)=O)oc2c1 + [H]; 478
- fluoro: CS(=O)(=O)c1cc2ccc(F)cc2o1; CS(=O)(=O)c1cc2[c]cc(F)cc2o1 + [H]; 478
- methylsulfonyl: CS(=O)(=O)c1ccc2cc(S(C)(=O)=O)oc2c1; CS(=O)(=O)c1c[c]c2cc(S(C)(=O)=O)oc2c1 + [H]; 479
- nitro: CS(=O)(=O)c1cc2ccc([N+](=O)[O-])cc2o1; CS(=O)(=O)c1cc2[c]cc([N+](=O)[O-])cc2o1 + [H]; 480

- mercapto: O=S(=O)(NCS)c1cccc(CO)c1; O=[S](=O)c1cccc(CO)c1 + [NH]CS; 304
- amino: NCNS(=O)(=O)c1cccc(CO)c1; [NH]CN + O=[S](=O)c1cccc(CO)c1; 305
- methoxy: COCNS(=O)(=O)c1cccc(CO)c1; COC[NH] + O=[S](=O)c1cccc(CO)c1; 310
- dimethylamino: CN(C)CNS(=O)(=O)c1cccc(CO)c1; CN(C)C[NH] + O=[S](=O)c1cccc(CO)c1; 311
- ethyl: CCCNS(=O)(=O)c1cccc(CO)c1; CCC[NH] + O=[S](=O)c1cccc(CO)c1; 311
- methyl: CCNS(=O)(=O)c1cccc(CO)c1; CC[NH] + O=[S](=O)c1cccc(CO)c1; 312
- nitro: O=[N+]([O-])CNS(=O)(=O)c1cccc(CO)c1; [NH]C[N+](=O)[O-] + O=[S](=O)c1cccc(CO)c1; 315
- aminomethyl: NCCNS(=O)(=O)c1cccc(CO)c1; [NH]CCN + O=[S](=O)c1cccc(CO)c1; 316
- cyano: N#CCNS(=O)(=O)c1cccc(CO)c1; N#CC[NH] + O=[S](=O)c1cccc(CO)c1; 316
- methoxycarbonyl: COC(=O)CNS(=O)(=O)c1cccc(CO)c1; COC(=O)C[NH] + O=[S](=O)c1cccc(CO)c1; 317
- hydroxy: O=S(=O)(NCO)c1cccc(CO)c1; O=[S](=O)c1cccc(CO)c1 + [NH]CO; 317
- acetyl: CC(=O)CNS(=O)(=O)c1cccc(CO)c1; CC(=O)C[NH] + O=[S](=O)c1cccc(CO)c1; 318

- formyl: O=CCC(O)CC(=O)O; O=CCC(O)[CH]C(=O)O + [H]; 399
- methoxycarbonyl: COC(=O)CC(O)CC(=O)O; COC(=O)CC(O)[CH]C(=O)O + [H]; 400
- amino: NCC(O)CC(=O)O; NCC(O)[CH]C(=O)O + [H]; 401
- acetoxy: CC(=O)OCC(O)CC(=O)O; CC(=O)OCC(O)[CH]C(=O)O + [H]; 401
- aminomethyl: NCCC(O)CC(=O)O; NCCC(O)[CH]C(=O)O + [H]; 402
- tert-butyl: CC(C)(C)CC(O)CC(=O)O; CC(C)(C)CC(O)[CH]C(=O)O + [H]; 403
- nitro: O=C(O)CC(O)C[N+](=O)[O-]; O=C(O)[CH]C(O)C[N+](=O)[O-] + [H]; 404
- methyl: CCC(O)CC(=O)O; CCC(O)[CH]C(=O)O + [H]; 404
- bromo: O=C(O)CC(O)CBr; O=C(O)[CH]C(O)CBr + [H]; 404
- H: CC(O)CC(=O)O; CC(O)[CH]C(=O)O + [H]; 404
- ethyl: CCCC(O)CC(=O)O; CCCC(O)[CH]C(=O)O + [H]; 405
- cyano: N#CCC(O)CC(=O)O; N#CCC(O)[CH]C(=O)O + [H]; 412